Relaxed molecules: calculated positions (Å); atoms in the order of the SMILES, hydrogens last

## C[Si](C)(C)[C@H](CC(F)F)C(=O)O

C5 [C@H]: H22, C6, C10 anticlockwise seen from Si2

C1: at (0.983, -1.623, -1.313)
Si2: at (1.196, -0.196, -0.132)
C3: at (2.337, 1.089, -0.842)
C4: at (1.830, -0.797, 1.515)
C5: at (-0.511, 0.611, 0.174)
C6: at (-1.464, -0.340, 0.898)
C7: at (-2.749, 0.322, 1.315)
F8: at (-2.489, 1.329, 2.196)
F9: at (-3.538, -0.576, 1.965)
C10: at (-1.025, 1.139, -1.125)
O11: at (-0.682, 2.171, -1.645)
O12: at (-1.908, 0.300, -1.725)
H13: at (1.945, -2.104, -1.500)
H14: at (0.586, -1.289, -2.273)
H15: at (0.306, -2.380, -0.916)
H16: at (1.958, 1.477, -1.787)
H17: at (2.447, 1.934, -0.161)
H18: at (3.328, 0.666, -1.015)
H19: at (1.851, 0.007, 2.251)
H20: at (2.851, -1.168, 1.404)
H21: at (1.228, -1.611, 1.918)
H22: at (-0.302, 1.485, 0.796)
H23: at (-1.718, -1.191, 0.268)
H24: at (-0.999, -0.721, 1.808)
H25: at (-3.326, 0.741, 0.492)
H26: at (-2.136, 0.719, -2.565)

## C=CO[C@H](/C=C\S(C)(=O)=O)[N+](=O)[O-]

C4 [C@H]: H17, C5, N11 anticlockwise seen from O3
C5=C6 Z: C4 and S7 on the same side

C1: at (-3.258, -1.535, 2.253)
C2: at (-2.066, -1.153, 1.823)
O3: at (-1.880, -0.766, 0.514)
C4: at (-0.588, -0.485, 0.151)
C5: at (-0.625, 0.328, -1.101)
C6: at (0.195, 1.316, -1.449)
S7: at (1.535, 1.967, -0.496)
C8: at (2.947, 1.192, -1.207)
O9: at (1.584, 3.367, -0.792)
O10: at (1.419, 1.526, 0.864)
N11: at (0.173, -1.800, -0.161)
O12: at (-0.386, -2.851, 0.062)
O13: at (1.311, -1.657, -0.580)
H14: at (-4.108, -1.578, 1.589)
H15: at (-3.380, -1.813, 3.287)
H16: at (-1.185, -1.105, 2.451)
H17: at (0.009, -0.030, 0.938)
H18: at (-1.431, 0.057, -1.772)
H19: at (0.063, 1.844, -2.385)
H20: at (3.008, 1.470, -2.256)
H21: at (2.857, 0.117, -1.075)
H22: at (3.802, 1.586, -0.660)

## CC#CC[C@H](N=O)OC(F)(F)F

C5 [C@H]: H18, N6, O8 anticlockwise seen from C4

C1: at (2.299, 1.670, -2.016)
C2: at (1.707, 0.567, -1.266)
C3: at (1.214, -0.347, -0.655)
C4: at (0.592, -1.425, 0.104)
C5: at (-0.490, -0.904, 1.034)
N6: at (-0.862, -2.046, 1.942)
O7: at (-2.014, -2.372, 1.876)
O8: at (-1.573, -0.442, 0.267)
C9: at (-2.227, 0.629, 0.755)
F10: at (-3.297, 0.830, 0.017)
F11: at (-2.600, 0.464, 2.026)
F12: at (-1.473, 1.731, 0.721)
H13: at (2.114, 1.551, -3.082)
H14: at (1.871, 2.619, -1.700)
H15: at (3.375, 1.712, -1.858)
H16: at (0.135, -2.155, -0.567)
H17: at (1.332, -1.949, 0.708)
H18: at (-0.101, -0.129, 1.695)

## CC(=O)[C@H]1NC(=O)[C@H]1CO

C1: at (2.140, -0.793, -0.022)
C2: at (0.928, -0.821, 0.866)
O3: at (0.998, -0.738, 2.071)
C4: at (-0.418, -1.046, 0.202)
N5: at (-1.553, -0.799, 1.087)
C6: at (-1.993, 0.296, 0.389)
O7: at (-2.789, 1.164, 0.632)
C8: at (-0.996, 0.043, -0.755)
C9: at (-0.173, 1.259, -1.117)
O10: at (0.420, 1.857, 0.022)
H11: at (2.976, -1.263, 0.488)
H12: at (2.390, 0.252, -0.208)
H13: at (1.957, -1.283, -0.977)
H14: at (-0.408, -2.049, -0.231)
H15: at (-1.561, -0.931, 2.087)
H16: at (-1.470, -0.380, -1.640)
H17: at (0.645, 0.991, -1.784)
H18: at (-0.818, 1.967, -1.644)
H19: at (-0.277, 2.275, 0.537)

## CC(=O)O/C=C\[C@H](C=O)CC(=O)O

C7 [C@H]: H19, C8, C10 anticlockwise seen from C6
C5=C6 Z: O4 and C7 on the same side

C1: at (-2.396, -1.345, 2.892)
C2: at (-2.580, -1.430, 1.411)
O3: at (-3.450, -2.014, 0.832)
O4: at (-1.593, -0.726, 0.775)
C5: at (-1.628, -0.709, -0.602)
C6: at (-0.650, -0.122, -1.287)
C7: at (0.536, 0.568, -0.679)
C8: at (0.313, 2.063, -0.803)
O9: at (0.989, 2.789, -1.488)
C10: at (1.836, 0.159, -1.348)
C11: at (3.028, 0.750, -0.648)
O12: at (3.029, 1.192, 0.471)
O13: at (4.134, 0.695, -1.412)
H14: at (-3.172, -1.920, 3.383)
H15: at (-2.441, -0.304, 3.206)
H16: at (-1.414, -1.729, 3.160)
H17: at (-2.479, -1.201, -1.046)
H18: at (-0.739, -0.125, -2.366)
H19: at (0.573, 0.342, 0.388)
H20: at (-0.549, 2.454, -0.237)
H21: at (1.857, 0.466, -2.393)
H22: at (1.946, -0.927, -1.324)
H23: at (4.847, 1.076, -0.886)

## C=CCC/N=C(/Cc1ccco1)OC

N5=C6 Z: C4 and O13 on the same side

C1: at (-1.887, 2.273, -0.631)
C2: at (-0.608, 2.619, -0.496)
C3: at (0.375, 2.690, -1.621)
C4: at (1.628, 1.850, -1.373)
N5: at (1.318, 0.431, -1.428)
C6: at (1.260, -0.234, -0.353)
C7: at (0.956, -1.707, -0.406)
C8: at (-0.383, -2.034, 0.156)
C9: at (-1.507, -1.308, 0.378)
C10: at (-2.472, -2.222, 0.916)
C11: at (-1.857, -3.426, 0.980)
O12: at (-0.577, -3.333, 0.523)
O13: at (1.438, 0.353, 0.865)
C14: at (1.682, -0.469, 2.001)
H15: at (-2.558, 2.256, 0.217)
H16: at (-2.297, 2.005, -1.597)
H17: at (-0.228, 2.870, 0.489)
H18: at (-0.098, 2.368, -2.550)
H19: at (0.693, 3.727, -1.754)
H20: at (2.341, 2.049, -2.173)
H21: at (2.086, 2.145, -0.426)
H22: at (1.014, -1.993, -1.455)
H23: at (1.713, -2.278, 0.133)
H24: at (-1.624, -0.258, 0.176)
H25: at (-3.484, -2.009, 1.213)
H26: at (-2.168, -4.400, 1.306)
H27: at (2.618, -1.016, 1.893)
H28: at (1.763, 0.213, 2.841)
H29: at (0.862, -1.163, 2.177)

## COP(=O)(/C=C/Cc1ccccc1)OC

C5=C6 E: P3 and C7 on opposite sides

C1: at (0.894, -3.333, -1.334)
O2: at (1.101, -2.026, -1.882)
P3: at (-0.176, -1.097, -2.083)
O4: at (-1.345, -1.816, -2.591)
C5: at (-0.426, -0.251, -0.550)
C6: at (-1.610, -0.336, 0.065)
C7: at (-1.966, 0.316, 1.371)
C8: at (-0.844, 1.082, 2.010)
C9: at (-0.615, 2.417, 1.676)
C10: at (0.448, 3.116, 2.234)
C11: at (1.300, 2.486, 3.136)
C12: at (1.080, 1.156, 3.475)
C13: at (0.015, 0.461, 2.915)
O14: at (0.427, 0.038, -2.994)
C15: at (0.749, -0.282, -4.354)
H16: at (0.596, -3.261, -0.288)
H17: at (1.843, -3.854, -1.408)
H18: at (0.127, -3.858, -1.898)
H19: at (0.395, 0.314, -0.124)
H20: at (-2.393, -0.914, -0.415)
H21: at (-2.819, 0.976, 1.193)
H22: at (-2.328, -0.458, 2.051)
H23: at (-1.274, 2.908, 0.972)
H24: at (0.613, 4.150, 1.967)
H25: at (2.127, 3.028, 3.571)
H26: at (1.737, 0.659, 4.177)
H27: at (-0.152, -0.576, 3.180)
H28: at (1.605, -0.953, -4.384)
H29: at (0.995, 0.655, -4.840)
H30: at (-0.105, -0.745, -4.843)

## C=C[C@H]1CC[C@H](C#N)C1

C6 [C@H]: H18, C7, C9 anticlockwise seen from C5

C1: at (1.135, 2.204, 1.840)
C2: at (0.630, 1.800, 0.676)
C3: at (0.153, 0.415, 0.391)
C4: at (-1.310, 0.345, -0.063)
C5: at (-1.456, -1.017, -0.766)
C6: at (-0.007, -1.476, -1.100)
C7: at (0.386, -2.615, -0.267)
N8: at (0.691, -3.500, 0.412)
C9: at (0.875, -0.255, -0.781)
H10: at (1.233, 1.523, 2.675)
H11: at (1.465, 3.222, 1.987)
H12: at (0.545, 2.509, -0.143)
H13: at (0.286, -0.204, 1.283)
H14: at (-1.494, 1.156, -0.771)
H15: at (-2.007, 0.467, 0.763)
H16: at (-2.048, -0.939, -1.675)
H17: at (-1.942, -1.746, -0.123)
H18: at (0.092, -1.784, -2.139)
H19: at (0.868, 0.420, -1.640)
H20: at (1.907, -0.521, -0.561)